Geometry of COc1ccc([P@@H]COC(F)(F)F)cc1, C9H10F3O2P (calculated, gas phase, Å, at the energy minimum)

25
C9H10F3O2P
O 0.1826 -0.0265 -3.4895
H -0.1447 0.0801 4.1543
P -0.0166 1.5863 2.2555
O 0.8927 -0.9447 2.6809
C -0.1728 -0.0584 3.0733
C 1.1959 0.4698 -0.0633
H 1.3638 1.7282 2.5103
H 2.0541 -0.3750 -1.8450
H -0.6659 -0.1781 -5.3002
F 1.7884 -2.9059 2.6588
C 0.0808 1.1010 0.5091
C 0.7259 -2.2217 3.0436
C 1.1997 0.1115 -1.3970
H -1.1337 -0.4913 2.7936
C 0.0820 0.3696 -2.1971
C -1.0319 0.9998 -1.6518
C -0.9336 0.2149 -4.3256
H -1.1400 1.2831 -4.4074
H -1.8805 1.8684 0.1087
H 2.0603 0.2515 0.5476
H -1.8211 -0.3003 -3.9556
F 0.5881 -2.3675 4.3677
H -1.9016 1.2187 -2.2511
C -1.0164 1.3650 -0.3061
F -0.3555 -2.7786 2.4863

Rotational constants (GHz): 0.907, 0.261, 0.225